Conformers, calculated (gas phase, atoms numbered as in the SMILES, hydrogens last, ±0.1 kcal/mol)

**CC[C@@H]1CC[C@H]1NCOc1cn(C#Cc2nc(C(N)=O)ns2)nn1**

{"conformer": "1", "shape": "C1-C2-C3-C4 -70°; C5-C6-N7-C8 -80°; C6-N7-C8-O9 56°; N7-C8-O9-C10 67°; C8-O9-C10-C11 -179°", "delta_e_kcal_per_mol": 0.00}
{"conformer": "2", "shape": "C1-C2-C3-C4 -67°; C5-C6-N7-C8 -178°; C6-N7-C8-O9 -68°; N7-C8-O9-C10 171°; C8-O9-C10-C11 -176°", "delta_e_kcal_per_mol": 1.98}
{"conformer": "3", "shape": "C1-C2-C3-C4 174°; C5-C6-N7-C8 174°; C6-N7-C8-O9 57°; N7-C8-O9-C10 69°; C8-O9-C10-C11 180°", "delta_e_kcal_per_mol": 2.04}
{"conformer": "4", "shape": "C1-C2-C3-C4 174°; C5-C6-N7-C8 171°; C6-N7-C8-O9 61°; N7-C8-O9-C10 -163°; C8-O9-C10-C11 170°", "delta_e_kcal_per_mol": 3.87}

**CC[C@@H]1CC[C@@]2(NN)CCN[C@@H]12**

{"conformer": "1", "shape": "C1-C2-C3-C4 -64°; C5-C6-N7-N8 -174°; C6-N7-N8-H24 -24°", "delta_e_kcal_per_mol": 0.00}
{"conformer": "2", "shape": "C1-C2-C3-C4 -179°; C5-C6-N7-N8 -61°; C6-N7-N8-H24 -34°", "delta_e_kcal_per_mol": 0.87}
{"conformer": "3", "shape": "C1-C2-C3-C4 -63°; C5-C6-N7-N8 -49°; C6-N7-N8-H24 31°", "delta_e_kcal_per_mol": 1.31}
{"conformer": "4", "shape": "C1-C2-C3-C4 -64°; C5-C6-N7-N8 72°; C6-N7-N8-H24 -152°", "delta_e_kcal_per_mol": 1.44}
{"conformer": "5", "shape": "C1-C2-C3-C4 55°; C5-C6-N7-N8 -59°; C6-N7-N8-H24 153°", "delta_e_kcal_per_mol": 1.83}